# Torsional profiles (calculated, isolated molecules, the rest relaxed at each angle, atoms numbered as in the SMILES, hydrogens last, machine-learned potential, ±0.1 kcal/mol)

## CC1(CO)OCCO1

C1-C2-C3-O4 angle (degrees)	relative energy (kcal/mol)
-150	1.3
-120	3.4
-90	1.2
-60	0.0
-30	3.0
0	5.8
30	3.0
60	0.0
90	1.2
120	3.4
150	1.3
180	1.1

## C[Si](C)(C)[C@@H]1C=CCC1

C1-Si2-C5-C6 angle (degrees)	relative energy (kcal/mol)
-150	1.1
-120	2.3
-90	0.9
-60	0.0
-30	1.1
0	2.3
30	0.9
60	0.0
90	1.2
120	2.3
150	0.9
180	0.0

## C=NCP(C)C

C1-N2-C3-P4 angle (degrees)	relative energy (kcal/mol)
-150	1.5
-120	0.1
-90	0.3
-60	1.6
-30	2.4
0	2.3
30	2.4
60	1.6
90	0.3
120	0.1
150	1.5
180	2.9

## N#Cc1ccc(-c2ccco2)[nH]1

C5-C6-C7-C8 angle (degrees)	relative energy (kcal/mol)
-150	1.6
-120	3.1
-90	4.2
-60	2.7
-30	0.7
0	0.0
30	0.7
60	2.7
90	4.2
120	3.1
150	1.6
180	1.2